Bond lengths and angles, computed (gas phase, atoms numbered as in the SMILES, hydrogens last)

CC(=O)[C@@H](O)/C=C/c1ccc(F)cc1:

{"bond": "C1-C2", "length_angstrom": 1.499}
{"bond": "C2=O3", "length_angstrom": 1.212}
{"bond": "C2-C4", "length_angstrom": 1.529}
{"bond": "C4-O5", "length_angstrom": 1.401}
{"bond": "C4-C6", "length_angstrom": 1.499}
{"bond": "C6=C7", "length_angstrom": 1.337}
{"bond": "C7-C8", "length_angstrom": 1.467}
{"bond": "C8:C9", "length_angstrom": 1.400}
{"bond": "C9:C10", "length_angstrom": 1.386}
{"bond": "C10:C11", "length_angstrom": 1.385}
{"bond": "C11-F12", "length_angstrom": 1.342}
{"bond": "C11:C13", "length_angstrom": 1.381}
{"bond": "C13:C14", "length_angstrom": 1.390}
{"bond": "C14:C8", "length_angstrom": 1.397}

{"angle": "C1-C2-O3", "value_degrees": 122.9}
{"angle": "C1-C2-C4", "value_degrees": 118.1}
{"angle": "O3-C2-C4", "value_degrees": 119.0}
{"angle": "C2-C4-O5", "value_degrees": 109.6}
{"angle": "C2-C4-C6", "value_degrees": 110.5}
{"angle": "O5-C4-C6", "value_degrees": 110.9}
{"angle": "C4-C6-C7", "value_degrees": 123.2}
{"angle": "C6-C7-C8", "value_degrees": 126.9}
{"angle": "C7-C8-C9", "value_degrees": 122.9}
{"angle": "C7-C8-C14", "value_degrees": 118.8}
{"angle": "C9-C8-C14", "value_degrees": 118.3}
{"angle": "C8-C9-C10", "value_degrees": 121.1}
{"angle": "C9-C10-C11", "value_degrees": 118.7}
{"angle": "C10-C11-F12", "value_degrees": 118.8}

CC(=O)[C@@H](O)/C=C\c1ccc(F)cc1:

{"bond": "C1-C2", "length_angstrom": 1.500}
{"bond": "C2=O3", "length_angstrom": 1.212}
{"bond": "C2-C4", "length_angstrom": 1.522}
{"bond": "C4-O5", "length_angstrom": 1.407}
{"bond": "C4-C6", "length_angstrom": 1.503}
{"bond": "C6=C7", "length_angstrom": 1.339}
{"bond": "C7-C8", "length_angstrom": 1.472}
{"bond": "C8:C9", "length_angstrom": 1.399}
{"bond": "C9:C10", "length_angstrom": 1.390}
{"bond": "C10:C11", "length_angstrom": 1.383}
{"bond": "C11-F12", "length_angstrom": 1.343}
{"bond": "C11:C13", "length_angstrom": 1.383}
{"bond": "C13:C14", "length_angstrom": 1.388}
{"bond": "C14:C8", "length_angstrom": 1.398}

{"angle": "C1-C2-O3", "value_degrees": 123.0}
{"angle": "C1-C2-C4", "value_degrees": 117.7}
{"angle": "O3-C2-C4", "value_degrees": 119.3}
{"angle": "C2-C4-O5", "value_degrees": 109.8}
{"angle": "C2-C4-C6", "value_degrees": 110.9}
{"angle": "O5-C4-C6", "value_degrees": 111.1}
{"angle": "C4-C6-C7", "value_degrees": 125.0}
{"angle": "C6-C7-C8", "value_degrees": 126.7}
{"angle": "C7-C8-C9", "value_degrees": 122.0}
{"angle": "C7-C8-C14", "value_degrees": 119.3}
{"angle": "C9-C8-C14", "value_degrees": 118.6}
{"angle": "C8-C9-C10", "value_degrees": 120.8}
{"angle": "C9-C10-C11", "value_degrees": 118.7}
{"angle": "C10-C11-F12", "value_degrees": 118.9}

NC(=O)Oc1cnsc1:

{"bond": "N1-C2", "length_angstrom": 1.355}
{"bond": "C2=O3", "length_angstrom": 1.202}
{"bond": "C2-O4", "length_angstrom": 1.363}
{"bond": "O4-C5", "length_angstrom": 1.374}
{"bond": "C5:C6", "length_angstrom": 1.417}
{"bond": "C6:N7", "length_angstrom": 1.315}
{"bond": "N7:S8", "length_angstrom": 1.644}
{"bond": "S8:C9", "length_angstrom": 1.700}
{"bond": "C9:C5", "length_angstrom": 1.369}

{"angle": "N1-C2-O3", "value_degrees": 125.9}
{"angle": "N1-C2-O4", "value_degrees": 108.7}
{"angle": "O3-C2-O4", "value_degrees": 125.4}
{"angle": "C2-O4-C5", "value_degrees": 120.2}
{"angle": "O4-C5-C6", "value_degrees": 117.7}
{"angle": "O4-C5-C9", "value_degrees": 130.9}
{"angle": "C6-C5-C9", "value_degrees": 111.4}
{"angle": "C5-C6-N7", "value_degrees": 115.8}
{"angle": "C6-N7-S8", "value_degrees": 109.0}
{"angle": "N7-S8-C9", "value_degrees": 96.3}
{"angle": "S8-C9-C5", "value_degrees": 107.5}